## Tautomeric equilibria, computed (isolated molecules, 298.15 K, machine-learned potential, ±2 kJ/mol)

| tautomer A | tautomer B | ΔH (A to B) (kJ/mol) | ΔG (A to B) (kJ/mol) | B at equilibrium (%) |
| --- | --- | --- | --- | --- |
| CC(=O)NCC(=O)NCC#N | CC(=O)NC=C(O)NCC#N | 88.0 | 90.6 | <1 |
| CC(=O)NCC(=O)NCC#N | CC(O)=NCC(=O)NCC#N | 54.6 | 52.7 | <1 |
| CC(=O)NCC(=O)NCC#N | C=C(O)NCC(O)=NCC#N | 158.3 | 162.0 | <1 |
| CC(=O)NCC(=O)NCC#N | CC(O)=NCC(O)=NCC#N | 108.0 | 108.3 | <1 |